## Reaction thermochemistry, computed (isolated molecules, 298.15 K, ±0.02 eV)

| reaction | type | ΔH (eV) | Gibbs energy of reaction (eV) |
| --- | --- | --- | --- |
| N#CNC(CN)C(=O)O + chlorine, ClCl -> N#CNC(Cl)(CN)C(=O)O + hydrogen chloride, Cl | chlorination of a saturated carbon | -1.305 | -1.258 |
| N#CNC(CN)C(=O)O + chlorine, ClCl -> N#CNC(C(=O)O)C(N)Cl + hydrogen chloride, Cl | chlorination of a saturated carbon | -1.345 | -1.345 |
| N#CNC(CN)C(=O)O + methane, C -> CC(NC#N)C(=O)O + methylamine, CN | exchange of groups with methane | 0.376 | 0.240 |
| N#CNC(CN)C(=O)O + water, O -> NCC(NC(N)=O)C(=O)O | addition of water to the C≡N bond | -1.480 | -0.955 |
| N#CNC(CN)C(=O)O + methane, C -> CC(CN)NC#N + formic acid, O=CO | exchange of groups with methane | 0.313 | 0.201 |
| N#CNC(CN)C(=O)O -> N#CNCCN + carbon dioxide, O=C=O | loss of carbon dioxide | -0.220 | -0.720 |
| N#CNC(CN)C(=O)O + methanol, CO -> COC(=O)C(CN)NC#N + water, O | esterification with methanol | -0.155 | -0.131 |
| N#CNC(CN)C(=O)O + methylamine, CN -> CNC(=O)C(CN)NC#N + water, O | condensation of the acid with methylamine | -0.401 | -0.387 |
| NC(=O)C(N)C(=O)O + methane, C -> alanine, CC(N)C(=O)O + formamide, NC=O | exchange of groups with methane | 0.520 | 0.360 |
| NC(=O)C(N)C(=O)O + methylamine, CN -> CNC(=O)C(N)C(N)=O + water, O | condensation of the acid with methylamine | -0.416 | -0.402 |
| NC(=O)C(N)C(=O)O + methanol, CO -> COC(=O)C(N)C(N)=O + water, O | esterification with methanol | -0.040 | -0.031 |
| NC(=O)C(N)C(=O)O + chlorine, ClCl -> NC(=O)C(N)(Cl)C(=O)O + hydrogen chloride, Cl | chlorination of a saturated carbon | -1.110 | -1.088 |
| NC(=O)C(N)C(=O)O + methane, C -> CC(N)C(N)=O + formic acid, O=CO | exchange of groups with methane | 0.477 | 0.347 |
| NC(=O)C(N)C(=O)O + water, O -> ammonia, N + NC(C(=O)O)C(=O)O | hydrolysis of the C(=O)-N bond | 0.215 | 0.224 |
| NC(=O)C(N)C(=O)O -> NCC(N)=O + carbon dioxide, O=C=O | loss of carbon dioxide | -0.112 | -0.625 |
| NC(Br)C(=O)O + methanol, CO -> COC(=O)C(N)Br + water, O | esterification with methanol | -0.247 | -0.199 |
| NC(Br)C(=O)O + methane, C -> CC(N)Br + formic acid, O=CO | exchange of groups with methane | 0.184 | 0.102 |
| NC(Br)C(=O)O -> NCBr + carbon dioxide, O=C=O | loss of carbon dioxide | -0.362 | -0.826 |
| NC(Br)C(=O)O + hydrogen chloride, Cl -> NC(Cl)C(=O)O + hydrogen bromide, Br | exchange of bromine for chlorine | 0.114 | 0.112 |
| NC(Br)C(=O)O + methylamine, CN -> CNC(=O)C(N)Br + water, O | condensation of the acid with methylamine | -0.397 | -0.375 |
| NC(Br)C(=O)O + methane, C -> acetic acid, CC(=O)O + NCBr | exchange of groups with methane | 0.033 | -0.085 |
| NC(Br)C(=O)O + ammonia, N -> NC(N)C(=O)O + hydrogen bromide, Br | exchange of bromine for amino | 0.106 | 0.150 |
| NC(Br)C(=O)O + chlorine, ClCl -> NC(Cl)(Br)C(=O)O + hydrogen chloride, Cl | chlorination of a saturated carbon | -0.949 | -0.921 |
| NC(C(=O)O)C(F)F + methane, C -> alanine, CC(N)C(=O)O + FCF | exchange of groups with methane | 0.307 | 0.204 |
| NC(C(=O)O)C(F)F + chlorine, ClCl -> NC(Cl)(C(=O)O)C(F)F + hydrogen chloride, Cl | chlorination of a saturated carbon | -1.188 | -1.159 |
| NC(C(=O)O)C(F)F + chlorine, ClCl -> NC(C(=O)O)C(F)(F)Cl + hydrogen chloride, Cl | chlorination of a saturated carbon | -1.174 | -1.142 |
| NC(C(=O)O)C(F)F + methylamine, CN -> CNC(=O)C(N)C(F)F + water, O | condensation of the acid with methylamine | -0.445 | -0.427 |
| NC(C(=O)O)C(F)F + methane, C -> CC(N)C(F)F + formic acid, O=CO | exchange of groups with methane | 0.278 | 0.184 |
| NC(C(=O)O)C(F)F -> NCC(F)F + carbon dioxide, O=C=O | loss of carbon dioxide | -0.306 | -0.784 |
| NC(C(=O)O)C(F)F + methanol, CO -> COC(=O)C(N)C(F)F + water, O | esterification with methanol | -0.159 | -0.125 |
| NC(C(=O)O)C1CO1 + methane, C -> methyloxirane, CC1CO1 + glycine, NCC(=O)O | exchange of groups with methane | 0.178 | 0.036 |
| NC(C(=O)O)C1CO1 + chlorine, ClCl -> NC(Cl)(C(=O)O)C1CO1 + hydrogen chloride, Cl | chlorination of a saturated carbon | -1.284 | -1.270 |
| NC(C(=O)O)C1CO1 + chlorine, ClCl -> NC(C(=O)O)C1OC1Cl + hydrogen chloride, Cl | chlorination of a saturated carbon | -1.284 | -1.285 |
| NC(C(=O)O)C1CO1 -> aminomethyloxirane, NCC1CO1 + carbon dioxide, O=C=O | loss of carbon dioxide | -0.237 | -0.718 |
| NC(C(=O)O)C1CO1 + methane, C -> acetic acid, CC(=O)O + aminomethyloxirane, NCC1CO1 | exchange of groups with methane | 0.157 | 0.023 |
| NC(C(=O)O)C1CO1 + water, O -> NC(C(=O)O)C(O)CO | opening of the epoxide with water | -1.027 | -0.579 |
| NC(C(=O)O)C1CO1 + methylamine, CN -> CNC(=O)C(N)C1CO1 + water, O | condensation of the acid with methylamine | -0.404 | -0.391 |
| NC(C(=O)O)C1CO1 + methanol, CO -> COC(=O)C(N)C1CO1 + water, O | esterification with methanol | -0.211 | -0.187 |
| NC(C(=O)O)[N+](=O)[O-] -> NC[N+](=O)[O-] + carbon dioxide, O=C=O | loss of carbon dioxide | -0.412 | -0.880 |
| NC(C(=O)O)[N+](=O)[O-] + methanol, CO -> COC(=O)C(N)[N+](=O)[O-] + water, O | esterification with methanol | -0.266 | -0.210 |
| NC(C(=O)O)[N+](=O)[O-] + methane, C -> acetic acid, CC(=O)O + NC[N+](=O)[O-] | exchange of groups with methane | -0.017 | -0.139 |
| NC(C(=O)O)[N+](=O)[O-] + 3 hydrogen, [H][H] -> NC(N)C(=O)O + 2 water, O | reduction of the nitro group with hydrogen | -4.720 | -4.548 |
| NC(C(=O)O)[N+](=O)[O-] + methylamine, CN -> CNC(=O)C(N)[N+](=O)[O-] + water, O | condensation of the acid with methylamine | -0.421 | -0.381 |
| NC(C(=O)O)[N+](=O)[O-] + chlorine, ClCl -> NC(Cl)(C(=O)O)[N+](=O)[O-] + hydrogen chloride, Cl | chlorination of a saturated carbon | -1.007 | -0.960 |
| NC(C(=O)O)[N+](=O)[O-] + methane, C -> CC(N)[N+](=O)[O-] + formic acid, O=CO | exchange of groups with methane | 0.036 | -0.045 |
| NC(CO)C(=O)O + methanol, CO -> COC(=O)C(N)CO + water, O | esterification with methanol | -0.209 | -0.179 |
| NC(CO)C(=O)O + chlorine, ClCl -> NC(Cl)(CO)C(=O)O + hydrogen chloride, Cl | chlorination of a saturated carbon | -1.358 | -1.334 |
| NC(CO)C(=O)O -> C=C(N)C(=O)O + water, O | loss of water | 0.172 | -0.318 |
| NC(CO)C(=O)O -> NC(C=O)C(=O)O + hydrogen, [H][H] | loss of hydrogen from the alcohol | 0.824 | 0.447 |
| NC(CO)C(=O)O + methane, C -> acetic acid, CC(=O)O + ethanolamine, NCCO | exchange of groups with methane | 0.197 | 0.070 |
| NC(CO)C(=O)O + chlorine, ClCl -> NC(C(=O)O)C(O)Cl + hydrogen chloride, Cl | chlorination of a saturated carbon | -1.504 | -1.447 |
| NC(CO)C(=O)O + methane, C -> CC(N)CO + formic acid, O=CO | exchange of groups with methane | 0.376 | 0.285 |
| NC(CO)C(=O)O + methylamine, CN -> CNC(=O)C(N)CO + water, O | condensation of the acid with methylamine | -0.398 | -0.375 |
| NC(Cl)C(=O)O + methylamine, CN -> CNC(=O)C(N)Cl + water, O | condensation of the acid with methylamine | -0.392 | -0.369 |
| NC(Cl)C(=O)O + methanol, CO -> COC(=O)C(N)Cl + water, O | esterification with methanol | -0.245 | -0.197 |
| NC(Cl)C(=O)O + methane, C -> CC(N)Cl + formic acid, O=CO | exchange of groups with methane | 0.152 | 0.073 |
| NC(Cl)C(=O)O + chlorine, ClCl -> NC(Cl)(Cl)C(=O)O + hydrogen chloride, Cl | chlorination of a saturated carbon | -1.017 | -0.985 |
| NC(Cl)C(=O)O + water, O -> NC(O)C(=O)O + hydrogen chloride, Cl | exchange of chlorine for hydroxyl | 0.034 | 0.080 |
| NC(Cl)C(=O)O -> NCCl + carbon dioxide, O=C=O | loss of carbon dioxide | -0.385 | -0.847 |
| NC(Cl)C(=O)O + methane, C -> acetic acid, CC(=O)O + NCCl | exchange of groups with methane | 0.009 | -0.106 |
| NC(F)C(=O)O + methanol, CO -> COC(=O)C(N)F + water, O | esterification with methanol | -0.242 | -0.189 |
| NC(F)C(=O)O + chlorine, ClCl -> NC(F)(Cl)C(=O)O + hydrogen chloride, Cl | chlorination of a saturated carbon | -1.166 | -1.131 |
| NC(F)C(=O)O + methane, C -> acetic acid, CC(=O)O + NCF | exchange of groups with methane | -0.010 | -0.116 |
| NC(F)C(=O)O + methane, C -> CC(N)F + formic acid, O=CO | exchange of groups with methane | 0.086 | 0.013 |
| NC(F)C(=O)O + methylamine, CN -> CNC(=O)C(N)F + water, O | condensation of the acid with methylamine | -0.394 | -0.371 |
| NC(F)C(=O)O -> NCF + carbon dioxide, O=C=O | loss of carbon dioxide | -0.405 | -0.857 |
| NC(N)C(=O)O -> NCN + carbon dioxide, O=C=O | loss of carbon dioxide | -0.192 | -0.654 |
| NC(N)C(=O)O + methanol, CO -> COC(=O)C(N)N + water, O | esterification with methanol | -0.165 | -0.135 |
| NC(N)C(=O)O + chlorine, ClCl -> NC(N)(Cl)C(=O)O + hydrogen chloride, Cl | chlorination of a saturated carbon | -1.409 | -1.401 |
| NC(N)C(=O)O + methane, C -> CC(N)N + formic acid, O=CO | exchange of groups with methane | 0.368 | 0.268 |
| NC(N)C(=O)O + methylamine, CN -> CNC(=O)C(N)N + water, O | condensation of the acid with methylamine | -0.405 | -0.392 |
| NC(N)C(=O)O + methane, C -> acetic acid, CC(=O)O + NCN | exchange of groups with methane | 0.202 | 0.087 |
| NC(S)C(=O)O + methane, C -> CC(N)S + formic acid, O=CO | exchange of groups with methane | 0.291 | 0.204 |
| NC(S)C(=O)O + chlorine, ClCl -> NC(S)(Cl)C(=O)O + hydrogen chloride, Cl | chlorination of a saturated carbon | -1.197 | -1.158 |
| NC(S)C(=O)O + methylamine, CN -> CNC(=O)C(N)S + water, O | condensation of the acid with methylamine | -0.389 | -0.362 |
| NC(S)C(=O)O -> NCS + carbon dioxide, O=C=O | loss of carbon dioxide | -0.292 | -0.759 |
| NC(S)C(=O)O + methanol, CO -> COC(=O)C(N)S + water, O | esterification with methanol | -0.238 | -0.189 |
| NC(S)C(=O)O + methane, C -> acetic acid, CC(=O)O + NCS | exchange of groups with methane | 0.102 | -0.018 |
| NNC(F)C(=O)O -> NNCF + carbon dioxide, O=C=O | loss of carbon dioxide | -0.427 | -0.911 |
| NNC(F)C(=O)O + methanol, CO -> COC(=O)C(F)NN + water, O | esterification with methanol | -0.239 | -0.216 |
| NNC(F)C(=O)O + methane, C -> CC(F)NN + formic acid, O=CO | exchange of groups with methane | 0.048 | -0.056 |
| NNC(F)C(=O)O + methane, C -> acetic acid, CC(=O)O + NNCF | exchange of groups with methane | -0.033 | -0.170 |
| NNC(F)C(=O)O + chlorine, ClCl -> NNC(F)(Cl)C(=O)O + hydrogen chloride, Cl | chlorination of a saturated carbon | -1.269 | -1.258 |
| NNC(F)C(=O)O + methylamine, CN -> CNC(=O)C(F)NN + water, O | condensation of the acid with methylamine | -0.427 | -0.427 |